**Computed bond dissociation enthalpy by substituent (gas phase, 298.15 K, from a machine-learned potential, ±2 kJ/mol)**

substituent: molecule, product, bond dissociation enthalpy (kJ/mol)
dihydroxyboryl: C[Si](C)(C)C(=O)CCC(=O)B(O)O, C[Si](C)(C)C(=O)C[CH]C(=O)B(O)O + [H], 370
trimethylsilyl: C[Si](C)(C)C(=O)CCC(=O)[Si](C)(C)C, C[Si](C)(C)C(=O)[CH]CC(=O)[Si](C)(C)C + [H], 377
allyl: C=CCC(=O)CCC(=O)[Si](C)(C)C, C=CCC(=O)[CH]CC(=O)[Si](C)(C)C + [H], 385
cyclobutyl: C[Si](C)(C)C(=O)CCC(=O)C1CCC1, C[Si](C)(C)C(=O)C[CH]C(=O)C1CCC1 + [H], 385
methoxy: COC(=O)CCC(=O)[Si](C)(C)C, COC(=O)[CH]CC(=O)[Si](C)(C)C + [H], 394